## Computed bond dissociation enthalpies of CCc1cccc2ccc(OC(C)=O)cc12 (isolated molecules, 298.15 K, from a machine-learned potential, ±0.6 kcal/mol)

| bond | radicals formed | bond dissociation enthalpy (kcal/mol) |
| --- | --- | --- |
| C-H | CCc1cccc2c[c]c(OC(C)=O)cc12 + hydrogen atom, [H] | 114.3 |
| C-H | CCc1cc[c]c2ccc(OC(C)=O)cc12 + hydrogen atom, [H] | 113.3 |
| C-H | CCc1cccc2[c]cc(OC(C)=O)cc12 + hydrogen atom, [H] | 113.2 |
| C-H | CCc1c[c]cc2ccc(OC(C)=O)cc12 + hydrogen atom, [H] | 112.7 |
| C-H | CCc1[c]ccc2ccc(OC(C)=O)cc12 + hydrogen atom, [H] | 112.6 |
| C-H | CCc1cccc2ccc(OC(C)=O)[c]c12 + hydrogen atom, [H] | 112.2 |
| C-C | ethyl radical, [CH2]C + CC(=O)Oc1ccc2ccc[c]c2c1 | 102.4 |
| C-H | [CH2]Cc1cccc2ccc(OC(C)=O)cc12 + hydrogen atom, [H] | 101.4 |
| C-O | CCc1cccc2cc[c]cc12 + CC([O])=O | 100.3 |
| C-H | [CH2]C(=O)Oc1ccc2cccc(CC)c2c1 + hydrogen atom, [H] | 98.6 |
| C-C | CCc1cccc2ccc(O[C]=O)cc12 + methyl radical, [CH3] | 93.4 |
| C-H | C[CH]c1cccc2ccc(OC(C)=O)cc12 + hydrogen atom, [H] | 86.8 |
| C-C | methyl radical, [CH3] + [CH2]c1cccc2ccc(OC(C)=O)cc12 | 76.5 |
| C-O | CCc1cccc2ccc([O])cc12 + acetyl radical, C[C]=O | 73.3 |